# Computed heats of reaction (gas phase, 298.15 K, machine-learned potential, ±0.6 kcal/mol)

reaction,heat of reaction (kcal/mol),Gibbs energy of reaction (kcal/mol)
O=CC(C=CO)CO + C (methane) -> CC=CO + O=CCCO,7.3,3.5
O=CC(C=CO)CO + NO (hydroxylamine) -> OC=CC(C=NO)CO + O (water),-8.9,-8.4
O=CC(F)C=CC(=O)O + Cl (hydrogen chloride) -> O=CC(F)CC(Cl)C(=O)O,-11.5,-0.8
O=CC(F)C=CC(=O)O + C (methane) -> C=CC(=O)O (acrylic acid) + CC(F)C=O,2.3,0.2
O=CC(O)C=CO + NO (hydroxylamine) -> OC=CC(O)C=NO + O (water),-11.3,-10.0
O=CC(O)C=CO + C (methane) -> CC=CO + O=CCO,8.5,5.2
O=CC=CC(Cl)C=O + CN (methylamine) -> CN=CC(Cl)C=CC=O + O (water),-7.0,-5.4
O=CC=CC(Cl)C=O + OO (hydrogen peroxide) -> O=CC=CC(Cl)C(=O)O + O (water),-86.4,-84.8
O=CCC=CC(F)F + C (methane) -> C=CC(F)F + CCC=O (propanal),3.8,2.0
O=CCC=CC(F)F + O (water) -> OC(O)CC=CC(F)F,-9.0,2.8
O=CCC=CCCO + ClCl (chlorine) -> O=CCC=CC(Cl)CO + Cl (hydrogen chloride),-29.7,-28.8
O=CCC=CCCO + Br (hydrogen bromide) -> O=CCCC(Br)CCO,-18.3,-6.7